## Calculated vibrations (isolated molecules, harmonic)

### CP(C)[C@@]12CCCCC[C@]1(NCc1cnsn1)OCCC2, C15H26N3OPS

Harmonic vibrations (cm^-1): 18, 47, 56, 75, 111, 119, 138, 166, 172, 185, 197, 210, 220, 236, 241, 271, 277, 287, 309, 316, 346, 358, 371, 386, 406, 426, 451, 476, 512, 532, 542, 558, 599, 648, 660, 693, 705, 720, 725, 752, 789, 797, 811, 819, 837, 846, 855, 859, 879, 886, 894, 902, 911, 928, 955, 966, 975, 983, 994, 1013, 1018, 1060, 1068, 1091, 1110, 1116, 1125, 1136, 1156, 1163, 1187, 1210, 1231, 1235, 1252, 1264, 1284, 1297, 1311, 1313, 1324, 1331, 1339, 1341, 1363, 1367, 1370, 1381, 1385, 1395, 1402, 1408, 1411, 1414, 1462, 1469, 1476, 1479, 1483, 1489, 1492, 1496, 1499, 1505, 1511, 1515, 1518, 1526, 1537, 3011, 3026, 3029, 3034, 3034, 3036, 3040, 3046, 3047, 3059, 3061, 3066, 3072, 3081, 3083, 3089, 3097, 3107, 3108, 3116, 3118, 3120, 3132, 3142, 3216, 3472
Zero-point energy: 11.046 eV
Entropy at 298.15 K (vibrations below 60 cm^-1 counted as 60): 608.7 J/(mol K)
Rotational constants (GHz): 0.436, 0.198, 0.172

### N[C@@H]1CC[C@@H]2CCCC[C@@H]2[C@@H]1/C=N\c1cccc2ccccc12, C21H26N2

Harmonic vibrations (cm^-1): 17, 27, 52, 62, 85, 127, 140, 171, 184, 199, 224, 240, 266, 290, 306, 326, 327, 354, 360, 401, 423, 448, 452, 470, 479, 492, 510, 526, 561, 581, 599, 619, 638, 688, 702, 717, 745, 757, 790, 802, 810, 818, 821, 859, 863, 874, 878, 896, 901, 909, 939, 957, 963, 973, 982, 983, 997, 1005, 1030, 1033, 1055, 1056, 1062, 1076, 1089, 1104, 1108, 1119, 1128, 1159, 1160, 1167, 1170, 1182, 1191, 1229, 1230, 1240, 1246, 1268, 1283, 1286, 1292, 1316, 1321, 1329, 1340, 1346, 1354, 1363, 1367, 1373, 1383, 1390, 1401, 1408, 1410, 1413, 1414, 1433, 1438, 1470, 1487, 1490, 1492, 1495, 1498, 1507, 1516, 1548, 1624, 1632, 1654, 1669, 1702, 2961, 3009, 3013, 3014, 3026, 3030, 3032, 3036, 3044, 3057, 3062, 3073, 3073, 3079, 3081, 3094, 3127, 3173, 3176, 3184, 3185, 3199, 3200, 3210, 3486, 3574
Zero-point energy: 11.737 eV
Entropy at 298.15 K (vibrations below 60 cm^-1 counted as 60): 585.4 J/(mol K)
Rotational constants (GHz): 0.394, 0.208, 0.157